Molecules relaxed and distorted, calculated positions (Å). Atoms in the order of the SMILES, hydrogens last

# N#C[C@](N)(CC(F)F)c1ccc(F)cc1

144.1 kcal/mol higher:
{"atoms": ["N", "C", "C", "N", "C", "C", "F", "F", "C", "C", "C", "C", "F", "C", "C", "H", "H", "H", "H", "H", "H", "H", "H", "H"],
 "positions": [[-0.122, -2.484, 2.109], [0.311, -1.498, 1.451], [0.684, -0.329, 0.599], [2.024, -0.377, 0.183], [0.62, 0.825, 1.463], [1.036, 0.623, 2.701], [0.927, 1.906, 3.473], [2.409, 0.565, 2.768], [-0.376, -0.357, -0.534], [0.277, 0.599, -1.686], [-0.683, 0.762, -2.809], [-2.005, 0.088, -2.817], [-2.607, 0.48, -3.926], [-2.301, -0.711, -1.841], [-1.51, -0.814, -0.726], [2.726, -0.65, 0.767], [2.14, -1.355, -0.376], [0.894, 1.655, 0.944], [-0.534, 1.146, 1.485], [0.646, -0.02, 3.44], [1.312, 1.172, -1.779], [-0.275, 1.434, -3.702], [-3.339, -1.157, -1.846], [-1.827, -1.423, 0.054]]}

Relaxed:
{"atoms": ["N", "C", "C", "N", "C", "C", "F", "F", "C", "C", "C", "C", "F", "C", "C", "H", "H", "H", "H", "H", "H", "H", "H", "H"],
 "positions": [[-0.131, -2.47, 2.048], [0.184, -1.568, 1.394], [0.632, -0.396, 0.597], [2.019, -0.53, 0.172], [0.479, 0.864, 1.472], [1.079, 0.77, 2.852], [0.884, 1.947, 3.497], [2.429, 0.575, 2.784], [-0.258, -0.244, -0.632], [0.188, 0.551, -1.687], [-0.617, 0.766, -2.799], [-1.867, 0.175, -2.835], [-2.646, 0.375, -3.907], [-2.337, -0.619, -1.807], [-1.522, -0.825, -0.7], [2.637, -0.595, 0.97], [2.131, -1.365, -0.389], [0.944, 1.695, 0.943], [-0.582, 1.08, 1.598], [0.665, -0.03, 3.465], [1.172, 0.993, -1.638], [-0.288, 1.376, -3.626], [-3.317, -1.068, -1.878], [-1.878, -1.452, 0.106]]}

# CC(C)(C)C(=O)/C=C/[C@H](O)C#N

9.5 kcal/mol higher:
{"atoms": ["C", "C", "C", "C", "C", "O", "C", "C", "C", "O", "C", "N", "H", "H", "H", "H", "H", "H", "H", "H", "H", "H", "H", "H", "H"],
 "positions": [[2.033, 0.123, 1.14], [1.478, 0.65, -0.243], [0.823, 2.031, -0.071], [2.657, 0.752, -1.194], [0.49, -0.301, -0.801], [0.591, -0.868, -1.852], [-0.787, -0.586, 0.048], [-1.724, -1.378, -0.411], [-3.01, -1.684, 0.303], [-4.127, -1.419, -0.476], [-3.091, -0.968, 1.592], [-3.066, -0.441, 2.663], [2.738, 0.793, 1.491], [2.453, -0.887, 1.047], [1.221, 0.045, 1.872], [0.488, 2.414, -0.98], [-0.005, 1.967, 0.64], [1.572, 2.74, 0.314], [3.367, 1.419, -0.802], [2.37, 1.103, -2.188], [3.121, -0.238, -1.348], [-0.896, -0.066, 0.987], [-1.599, -1.901, -1.339], [-3.057, -2.77, 0.499], [-4.086, -0.468, -0.737]]}

Relaxed:
{"atoms": ["C", "C", "C", "C", "C", "O", "C", "C", "C", "O", "C", "N", "H", "H", "H", "H", "H", "H", "H", "H", "H", "H", "H", "H", "H"],
 "positions": [[1.989, 0.121, 1.113], [1.496, 0.642, -0.241], [0.841, 2.015, -0.062], [2.665, 0.75, -1.211], [0.462, -0.328, -0.796], [0.604, -0.893, -1.862], [-0.766, -0.568, 0.028], [-1.715, -1.398, -0.405], [-2.996, -1.703, 0.317], [-4.126, -1.408, -0.479], [-3.066, -1.011, 1.621], [-3.106, -0.439, 2.625], [2.748, 0.8, 1.503], [2.438, -0.867, 1.011], [1.188, 0.061, 1.849], [0.471, 2.399, -1.013], [0.012, 1.99, 0.645], [1.581, 2.718, 0.321], [3.403, 1.446, -0.815], [2.334, 1.104, -2.185], [3.141, -0.218, -1.357], [-0.869, -0.063, 0.98], [-1.596, -1.893, -1.361], [-3.056, -2.775, 0.51], [-4.076, -0.483, -0.738]]}

# C=C[C@H](C#N)OC(=O)CC(C)(C)C

24.3 kcal/mol higher:
{"atoms": ["C", "C", "C", "C", "N", "O", "C", "O", "C", "C", "C", "C", "C", "H", "H", "H", "H", "H", "H", "H", "H", "H", "H", "H", "H", "H", "H", "H"],
 "positions": [[3.802, 2.126, 1.405], [3.063, 2.028, 0.304], [1.566, 2.033, 0.275], [0.971, 2.101, 1.62], [0.526, 2.135, 2.686], [1.404, 0.818, -0.271], [-0.121, 0.849, -0.866], [-0.814, 1.829, -0.811], [-0.508, -0.484, -1.431], [-1.372, -1.314, -0.457], [-1.571, -2.689, -1.093], [-0.662, -1.474, 0.885], [-2.73, -0.651, -0.247], [4.879, 2.133, 1.342], [3.353, 2.204, 2.385], [3.521, 1.947, -0.673], [1.187, 2.881, -0.297], [-1.073, -0.302, -2.344], [0.397, -1.04, -1.675], [-2.208, -3.308, -0.461], [-0.618, -3.202, -1.222], [-2.048, -2.601, -2.07], [-0.558, -0.52, 1.405], [-1.236, -2.139, 1.531], [0.335, -1.899, 0.757], [-2.629, 0.342, 0.187], [-3.336, -1.258, 0.426], [-3.267, -0.553, -1.191]]}

Relaxed:
{"atoms": ["C", "C", "C", "C", "N", "O", "C", "O", "C", "C", "C", "C", "C", "H", "H", "H", "H", "H", "H", "H", "H", "H", "H", "H", "H", "H", "H", "H"],
 "positions": [[3.802, 2.126, 1.405], [3.063, 2.028, 0.304], [1.566, 2.033, 0.275], [0.971, 2.101, 1.62], [0.526, 2.135, 2.686], [1.149, 0.823, -0.37], [-0.121, 0.849, -0.866], [-0.814, 1.829, -0.811], [-0.508, -0.484, -1.431], [-1.372, -1.314, -0.457], [-1.571, -2.689, -1.093], [-0.662, -1.474, 0.885], [-2.73, -0.651, -0.247], [4.879, 2.133, 1.342], [3.353, 2.204, 2.385], [3.521, 1.947, -0.673], [1.187, 2.881, -0.297], [-1.073, -0.302, -2.344], [0.397, -1.04, -1.675], [-2.208, -3.308, -0.461], [-0.618, -3.202, -1.222], [-2.048, -2.601, -2.07], [-0.558, -0.52, 1.405], [-1.236, -2.139, 1.531], [0.335, -1.899, 0.757], [-2.629, 0.342, 0.187], [-3.336, -1.258, 0.426], [-3.267, -0.553, -1.191]]}

# FC(F)(F)c1ccc(COCOCBr)cc1

3.7 kcal/mol higher:
{"atoms": ["F", "C", "F", "F", "C", "C", "C", "C", "C", "O", "C", "O", "C", "Br", "C", "C", "H", "H", "H", "H", "H", "H", "H", "H", "H", "H"],
 "positions": [[-3.644, -1.425, 3.169], [-2.817, -2.171, 2.431], [-3.556, -2.731, 1.462], [-2.379, -3.169, 3.207], [-1.684, -1.367, 1.866], [-1.839, -0.005, 1.648], [-0.796, 0.719, 1.079], [0.398, 0.094, 0.737], [1.531, 0.873, 0.125], [1.953, 0.327, -1.124], [0.994, 0.436, -2.129], [0.769, 1.778, -2.517], [1.873, 2.397, -3.061], [2.281, 1.755, -4.881], [0.538, -1.277, 0.958], [-0.497, -2.008, 1.52], [-2.764, 0.484, 1.914], [-0.915, 1.779, 0.898], [2.502, 0.822, 0.824], [1.244, 1.919, 0.003], [1.37, -0.141, -2.972], [0.019, 0.076, -1.805], [2.782, 2.216, -2.496], [1.652, 3.45, -3.173], [1.461, -1.769, 0.682], [-0.386, -3.068, 1.696]]}

Relaxed:
{"atoms": ["F", "C", "F", "F", "C", "C", "C", "C", "C", "O", "C", "O", "C", "Br", "C", "C", "H", "H", "H", "H", "H", "H", "H", "H", "H", "H"],
 "positions": [[-3.644, -1.425, 3.169], [-2.817, -2.171, 2.431], [-3.556, -2.731, 1.462], [-2.379, -3.169, 3.207], [-1.684, -1.367, 1.866], [-1.839, -0.005, 1.648], [-0.796, 0.719, 1.079], [0.398, 0.094, 0.737], [1.531, 0.873, 0.125], [1.953, 0.327, -1.124], [0.994, 0.436, -2.129], [0.769, 1.778, -2.517], [1.873, 2.397, -3.061], [2.281, 1.755, -4.881], [0.538, -1.277, 0.958], [-0.497, -2.008, 1.52], [-2.764, 0.484, 1.914], [-0.915, 1.779, 0.898], [2.413, 0.826, 0.76], [1.244, 1.919, 0.003], [1.37, -0.141, -2.972], [0.019, 0.076, -1.805], [2.782, 2.216, -2.496], [1.652, 3.45, -3.173], [1.461, -1.769, 0.682], [-0.386, -3.068, 1.696]]}